Acidities of CC(=O)OCC(C)Cl, computed (isolated molecules, 298.15 K, from a machine-learned potential, ±0.5 kcal/mol)

ion formed           atom  deprotonation enthalpy (kcal/mol)
[CH2-]C(=O)OCC(C)Cl  C     364.4